Enthalpies of isomers (calculated, gas phase, 298.15 K)

C10H10ClF3S (±3 kJ/mol):

| isomer | relative enthalpy (kJ/mol) |
| --- | --- |
| FC(F)(F)c1ccc(CC[C@@H](S)Cl)cc1 | 0.0 |
| FC(F)(F)c1ccc(CSCCCl)cc1 | 7.7 |

C8H9NO (±0.8 kJ/mol):

| isomer | relative enthalpy (kJ/mol) |
| --- | --- |
| C#C/C=C\C=C\NC(C)=O | 0.0 |
| C#C/C=C/C=C/NC(C)=O | 3.0 |
| C#C/C=C\C=C/NC(C)=O | 5.4 |
| C#C/C=C/C=C\NC(C)=O | 5.5 |

C16H15N (±1.1 kJ/mol):

| isomer | relative enthalpy (kJ/mol) |
| --- | --- |
| Cc1ccc(/N=C/C=C/c2ccccc2)cc1 | 0.0 |
| Cc1ccc(/N=C\C=C\c2ccccc2)cc1 | 10.3 |
| Cc1ccc(/N=C/C=C\c2ccccc2)cc1 | 12.4 |
| Cc1ccc(/N=C\C=C/c2ccccc2)cc1 | 22.3 |

C8H16Si (±1.7 kJ/mol):

| isomer | relative enthalpy (kJ/mol) |
| --- | --- |
| C[Si](C)(C)C1=CCCC1 | 0.0 |
| C=C/C(C)=C/[Si](C)(C)C | 51.7 |
| C=CC[C@@H]1CC[C@H]([SiH3])C1 | 147.3 |
| CC(C)[C@@H]1C[C@@H]1/C=C/[SiH3] | 207.1 |
| CC(C)/C(=C\[SiH3])C1CC1 | 214.9 |